**Computed conformers (isolated molecules, atoms numbered as in the SMILES, hydrogens last, ±0.1 kcal/mol)**

FC(F)[C@@H]1C[C@@]23NCN[C@@H]2S[C@H]13:

conformer,shape,energy above the lowest (kcal/mol)
1,F1-C2-C4-C5 180°,0.00
2,F1-C2-C4-C5 179°,2.29
3,F1-C2-C4-C5 -73°,4.08

FC(F)[C@@H]1C[C@@]23NCN[C@H]2S[C@@H]13:

conformer,shape,energy above the lowest (kcal/mol)
1,F1-C2-C4-C5 -70°,0.00
2,F1-C2-C4-C5 -70°,0.29
3,F1-C2-C4-C5 171°,1.19
4,F1-C2-C4-C5 -68°,1.25
5,F1-C2-C4-C5 54°,1.84

FC(F)[C@@H]1C[C@@H]2CC[C@@]2(OC(F)(F)F)C1:

conformer,shape,energy above the lowest (kcal/mol)
1,F1-C2-C4-C5 -60°; C8-C9-O10-C11 65°; C9-O10-C11-F12 29°,0.00
2,F1-C2-C4-C5 -60°; C8-C9-O10-C11 88°; C9-O10-C11-F12 95°,0.29
3,F1-C2-C4-C5 60°; C8-C9-O10-C11 67°; C9-O10-C11-F12 30°,2.10
4,F1-C2-C4-C5 63°; C8-C9-O10-C11 86°; C9-O10-C11-F12 -38°,2.70
5,F1-C2-C4-C5 -176°; C8-C9-O10-C11 -41°; C9-O10-C11-F12 57°,6.06

FC(F)[C@@H]1C[C@@H]2CCCC[C@H]2N1:

conformer,shape,energy above the lowest (kcal/mol)
1,F1-C2-C4-C5 55°; C5 on C6 equatorial; N12 on C11 equatorial,0.00
2,F1-C2-C4-C5 -56°; C5 on C6 equatorial; N12 on C11 equatorial,0.39
3,F1-C2-C4-C5 -61°; C5 on C6 equatorial; N12 on C11 equatorial,1.07
4,F1-C2-C4-C5 55°,5.63
5,F1-C2-C4-C5 -56°,6.02